Calculated reaction energies (isolated molecules, 298.15 K, from a machine-learned potential, ±3 kJ/mol)

reaction	type	heat of reaction (kJ/mol)	ΔG (kJ/mol)
CC(=O)C(C)CC=O + methylamine (CN) ⇌ CN=C(C)C(C)CC=O + water (O)	imine formation with methylamine	0.3	4.0
CC(=O)C(C)CC=O + chlorine (ClCl) ⇌ CC(=O)C(CCl)CC=O + hydrogen chloride (Cl)	chlorination of a saturated carbon	-116.0	-113.8
CC(=O)C(C)CC=O + hydroxylamine (NO) ⇌ CC(=O)C(C)CC=NO + water (O)	oxime formation	-50.3	-44.3
CC(=O)C(C)CC=O + methane (C) ⇌ 2-butanone (CCC(C)=O) + propanal (CCC=O)	exchange of groups with methane	19.3	6.9